Conformers (computed, isolated molecules, atoms numbered as in the SMILES, hydrogens last, ±0.4 kJ/mol)

CS/C=C\c1cccc(CC#N)c1:

conformer,shape,relative energy (kJ/mol)
1,C1-S2-C3-C4 172°; C3-C4-C5-C6 -163°; C8-C9-C10-C11 0°,0.0
2,C1-S2-C3-C4 -166°; C3-C4-C5-C6 160°; C8-C9-C10-C11 -4°,0.1
3,C1-S2-C3-C4 169°; C3-C4-C5-C6 21°; C8-C9-C10-C11 23°,1.8

COC(=O)C(=O)C(=O)C=O:

conformer,shape,relative energy (kJ/mol)
1,C1-O2-C3-O4 1°; O2-C3-C5-O6 -17°; C3-C5-C7-O8 121°; C5-C7-C9-O10 -11°,0.0
2,C1-O2-C3-O4 1°; O2-C3-C5-O6 -174°; C3-C5-C7-O8 -108°; C5-C7-C9-O10 0°,5.2
3,C1-O2-C3-O4 1°; O2-C3-C5-O6 -179°; C3-C5-C7-O8 -103°; C5-C7-C9-O10 -2°,5.3

O=C(O)[C@H]1CCC=C[C@H]1c1cccs1:

conformer,shape,relative energy (kJ/mol)
1,O1-C2-O3-H15 -2°; O1-C2-C4-C5 -8°; C8-C9-C10-C11 -141°,0.0
2,O1-C2-O3-H15 2°; O1-C2-C4-C5 167°; C8-C9-C10-C11 33°,4.2
3,O1-C2-O3-H15 -2°; O1-C2-C4-C5 -53°; C8-C9-C10-C11 34°,9.3
4,O1-C2-O3-H15 3°; O1-C2-C4-C5 116°; C8-C9-C10-C11 -147°,16.5
5,O1-C2-O3-H15 175°; O1-C2-C4-C5 156°; C8-C9-C10-C11 -144°,19.2

O=C(O)[C@H]1CCC=C[C@@H]1c1cccs1:

conformer,shape,relative energy (kJ/mol)
1,O1-C2-O3-H15 0°; O1-C2-C4-C5 -87°; C8-C9-C10-C11 140°,0.0
2,O1-C2-O3-H15 0°; O1-C2-C4-C5 -85°; C8-C9-C10-C11 -34°,3.1
3,O1-C2-O3-H15 -1°; O1-C2-C4-C5 -131°; C8-C9-C10-C11 -29°,4.0
4,O1-C2-O3-H15 0°; O1-C2-C4-C5 12°; C8-C9-C10-C11 -25°,4.2
5,O1-C2-O3-H15 1°; O1-C2-C4-C5 105°; C8-C9-C10-C11 -38°,6.5

COP(=O)(CC(C)C)OC:

conformer,shape,relative energy (kJ/mol)
1,C1-O2-P3-O4 -45°; O2-P3-C5-C6 68°; P3-C5-C6-C7 -166°; O2-P3-O9-C10 -154°,0.0
2,C1-O2-P3-O4 48°; O2-P3-C5-C6 168°; P3-C5-C6-C7 -168°; O2-P3-O9-C10 144°,0.6
3,C1-O2-P3-O4 -35°; O2-P3-C5-C6 69°; P3-C5-C6-C7 -66°; O2-P3-O9-C10 77°,2.5
4,C1-O2-P3-O4 43°; O2-P3-C5-C6 -86°; P3-C5-C6-C7 -72°; O2-P3-O9-C10 159°,3.2
5,C1-O2-P3-O4 38°; O2-P3-C5-C6 168°; P3-C5-C6-C7 -167°; O2-P3-O9-C10 -52°,6.4

CP(C)[C@H](N)Cc1ccc(Cl)cc1:

conformer,shape,relative energy (kJ/mol)
1,C1-P2-C4-N5 52°; P2-C4-N5-H21 67°; P2-C4-C6-C7 -173°; C4-C6-C7-C8 -102°,0.0
2,C1-P2-C4-N5 -175°; P2-C4-N5-H21 54°; P2-C4-C6-C7 -174°; C4-C6-C7-C8 -97°,1.6
3,C1-P2-C4-N5 35°; P2-C4-N5-H21 170°; P2-C4-C6-C7 63°; C4-C6-C7-C8 85°,1.8
4,C1-P2-C4-N5 -63°; P2-C4-N5-H21 69°; P2-C4-C6-C7 -178°; C4-C6-C7-C8 -102°,2.0
5,C1-P2-C4-N5 -169°; P2-C4-N5-H21 61°; P2-C4-C6-C7 65°; C4-C6-C7-C8 -93°,2.5